Conformers of C[S@](=O)/C(=C\C=O)C1CC1, computed (gas phase, atoms numbered as in the SMILES, hydrogens last, ±0.1 kcal/mol)

conformer: shape, energy above the lowest (kcal/mol)
1: C1-S2-C4-C5 -87°; C4-C5-C6-O7 14°; S2-C4-C8-C9 144°, 0.00
2: C1-S2-C4-C5 -101°; C4-C5-C6-O7 174°; S2-C4-C8-C9 -135°, 0.73